**Reaction enthalpies from bond strengths (calculated, isolated molecules, 298.15 K, bond dissociation enthalpies in kJ/mol, ±2 kJ/mol)**

N#CCC=NCC#N + N -> N#CCN + N#CCC=N: ΔH 15 kJ/mol
  broken: C-N in N#CCC=NCC#N 276, N-H in N 449
  formed: C-N in N#CCN 326, N-H in N#CCC=N 384

N#CCCCCN + Cl -> NCCCl + CCC#N: ΔH 24 kJ/mol
  broken: C-C in N#CCCCCN 383, Cl-H in Cl 431
  formed: C-Cl in NCCCl 360, C-H in CCC#N 430

Fc1nn[nH]n1 + CCl -> CF + Clc1nn[nH]n1: ΔH 17 kJ/mol
  broken: F-C in Fc1nn[nH]n1 552, C-Cl in CCl 350
  formed: F-C in CF 461, C-Cl in Clc1nn[nH]n1 424

OCCC(O)CCO + OO -> O + OCCC(O)(O)CCO: ΔH -313 kJ/mol
  broken: H-C in OCCC(O)CCO 390, O-O in OO 210
  formed: H-O in O 496, C-O in OCCC(O)(O)CCO 417